**Octopus cut from diamond, C23H30, heated, 1.5 ps at each temperature, computed**

temperature (K)  bonds left from before heating  pieces  outcome
300              100%                            1       holds its shape
700              100%                            1       holds its shape
1100             100%                            1       holds its shape
1600             100%                            1       holds its shape
2200             98%                             1       holds its shape

Relaxed (Å):
C -2.42 -2.62 1.15
C -1.20 -3.02 2.01
C -1.56 -2.23 -0.07
C -1.85 1.79 -0.14
C -0.80 -4.24 1.15
C -0.87 -1.03 0.62
C -0.95 0.89 -0.99
C -1.03 2.61 0.85
C -0.42 -3.37 -0.07
C -0.10 -1.91 1.60
C -0.02 -0.01 -0.16
C -0.13 1.72 1.71
C 0.78 -2.67 0.60
C 0.96 -0.78 -1.06
C 0.71 -1.11 2.60
C 0.79 0.82 0.87
C 1.72 -1.76 -0.16
C 1.97 0.14 -1.76
C 1.60 -0.15 1.77
C 1.81 1.72 0.14
C 2.55 -0.97 0.87
C 2.77 0.91 -0.72
C 3.54 -0.06 0.16
H -3.08 -3.47 1.00
H -3.01 -1.79 1.52
H -1.35 -3.17 3.07
H -2.07 -2.07 -1.01
H -2.42 2.45 -0.79
H -2.58 1.19 0.40
H -1.64 -4.91 1.00
H 0.05 -4.82 1.51
H -1.63 -0.46 1.15
H -1.56 0.25 -1.64
H -0.36 1.52 -1.65
H -1.70 3.19 1.50
H -0.43 3.34 0.31
H -0.26 -3.87 -1.02
H 0.48 2.33 2.37
H -0.77 1.11 2.35
H 1.40 -3.42 1.10
H 0.39 -1.33 -1.81
H 0.07 -0.56 3.28
H 1.35 -1.75 3.20
H 2.39 -2.36 -0.78
H 2.64 -0.47 -2.38
H 1.46 0.83 -2.44
H 2.20 0.45 2.46
H 2.37 2.28 0.90
H 1.30 2.46 -0.48
H 3.08 -1.69 1.50
H 3.47 1.59 -1.22
H 4.14 0.48 0.90
H 4.23 -0.66 -0.44